Conformers, computed (gas phase, atoms numbered as in the SMILES, hydrogens last, ±0.4 kJ/mol):

C[S@@](=O)CO[SiH2][C@@H]1CO1

| conformer | shape | ΔE (kJ/mol) |
| --- | --- | --- |
| 1 | C1-S2-C4-O5 -58°; S2-C4-O5-Si6 -63°; C4-O5-Si6-C7 96°; O5-Si6-C7-C8 116° | 0.00 |
| 2 | C1-S2-C4-O5 -59°; S2-C4-O5-Si6 -76°; C4-O5-Si6-C7 105°; O5-Si6-C7-C8 -117° | 6.06 |
| 3 | C1-S2-C4-O5 -168°; S2-C4-O5-Si6 75°; C4-O5-Si6-C7 21°; O5-Si6-C7-C8 116° | 6.94 |
| 4 | C1-S2-C4-O5 -53°; S2-C4-O5-Si6 -141°; C4-O5-Si6-C7 62°; O5-Si6-C7-C8 17° | 8.43 |
| 5 | C1-S2-C4-O5 -173°; S2-C4-O5-Si6 81°; C4-O5-Si6-C7 -99°; O5-Si6-C7-C8 -93° | 8.61 |

19
C[S@@](=O)CO[SiH2][C@@H]1CO1 conformer 1, 0.00 kJ/mol
C -1.9537 0.9831 0.9244
S -0.7367 0.5742 2.1757
O -0.2824 -0.8174 1.8898
C 0.6160 1.5914 1.5087
O 0.9345 1.2280 0.2117
Si 1.5151 -0.2263 -0.3279
C 0.1865 -1.3533 -0.9823
C 0.2012 -1.7459 -2.4009
O -0.6384 -0.6803 -1.9846
H -2.2343 2.0297 1.0351
H -1.5426 0.7850 -0.0630
H -2.8135 0.3459 1.1135
H 0.3105 2.6378 1.5381
H 1.4441 1.4249 2.2024
H 2.3136 0.1599 -1.5068
H 2.3605 -0.8602 0.6981
H -0.3893 -1.9745 -0.3087
H -0.3224 -2.6478 -2.6909
H 1.0314 -1.4541 -3.0326

19
C[S@@](=O)CO[SiH2][C@@H]1CO1 conformer 2, 6.06 kJ/mol
C 0.2758 2.5133 -0.5104
S 1.4102 1.5616 0.5006
O 0.5719 0.7368 1.4120
C 1.9271 0.4005 -0.8065
O 0.8528 -0.3096 -1.3206
Si 0.0953 -1.5817 -0.5665
C -1.5604 -1.1590 0.1572
C -1.7578 -1.2461 1.6037
O -2.1310 -2.3504 0.7806
H -0.2361 3.1975 0.1609
H 0.8418 3.0713 -1.2547
H -0.4308 1.8331 -0.9792
H 2.4122 0.9757 -1.5962
H 2.6587 -0.2478 -0.3174
H -0.1196 -2.5685 -1.6387
H 0.9712 -2.1264 0.4854
H -2.2901 -0.5783 -0.3997
H -0.9008 -1.4073 2.2434
H -2.5904 -0.7148 2.0462

19
C[S@@](=O)CO[SiH2][C@@H]1CO1 conformer 3, 6.94 kJ/mol
C -1.6898 2.1604 -1.3943
S -0.9302 0.6374 -1.9623
O 0.5410 0.7785 -1.7833
C -1.4467 -0.3547 -0.5219
O -0.7527 -1.5553 -0.5591
Si 0.8445 -1.7449 -0.1633
C 1.4288 -0.3503 0.9246
C 1.8778 -0.6220 2.2997
O 0.5550 -0.1553 2.0826
H -1.4509 2.9318 -2.1213
H -2.7695 2.0238 -1.3419
H -1.2763 2.4181 -0.4211
H -1.2192 0.2298 0.3741
H -2.5177 -0.5437 -0.5986
H 0.8822 -2.9828 0.6382
H 1.6820 -1.9012 -1.3606
H 1.7550 0.5827 0.4814
H 1.9511 -1.6445 2.6494
H 2.5357 0.0920 2.7780

19
C[S@@](=O)CO[SiH2][C@@H]1CO1 conformer 4, 8.43 kJ/mol
C 1.9387 -0.0677 2.3157
S 2.1963 -0.2080 0.5473
O 1.7141 -1.5560 0.1589
C 0.9163 0.9919 0.0689
O -0.3139 0.6719 0.6532
Si -1.7743 0.8149 -0.0879
C -1.8760 -0.2903 -1.5789
C -0.9329 -1.4029 -1.7790
O -0.7242 -0.1640 -2.4601
H 2.1809 0.9438 2.6378
H 0.9032 -0.3147 2.5335
H 2.6133 -0.7811 2.7807
H 1.2732 1.9700 0.4030
H 0.8851 0.9524 -1.0218
H -2.7707 0.4404 0.9268
H -1.9792 2.2105 -0.5264
H -2.8153 -0.3585 -2.1222
H -1.2407 -2.2138 -2.4266
H -0.1939 -1.6389 -1.0226

OCC[C@@]12CCN[C@@H]1CC[C@@H]2O[C@@H](O)CN1CCc2n[nH]cc2C1

| conformer | shape | ΔE (kJ/mol) |
| --- | --- | --- |
| 1 | H25-O1-C2-C3 178°; O1-C2-C3-C4 56°; C2-C3-C4-C5 174°; C10-C11-O12-C13 103°; C11-O12-C13-O14 63°; hydrogen bond O14-H···N16 2.07 Å | 0.00 |
| 2 | H25-O1-C2-C3 -53°; O1-C2-C3-C4 53°; C2-C3-C4-C5 50°; C10-C11-O12-C13 90°; C11-O12-C13-O14 59°; hydrogen bond O1-H···O12 1.87 Å; hydrogen bond O14-H···O1 2.01 Å | 3.60 |
| 3 | H25-O1-C2-C3 -77°; O1-C2-C3-C4 85°; C2-C3-C4-C5 74°; C10-C11-O12-C13 75°; C11-O12-C13-O14 71°; hydrogen bond O1-H···O14 2.01 Å; hydrogen bond O14-H···N16 2.02 Å | 8.97 |
| 4 | H25-O1-C2-C3 66°; O1-C2-C3-C4 -60°; C2-C3-C4-C5 -52°; C10-C11-O12-C13 -22°; C11-O12-C13-O14 87°; hydrogen bond O1-H···N7 1.96 Å | 14.63 |
| 5 | H25-O1-C2-C3 -65°; O1-C2-C3-C4 -74°; C2-C3-C4-C5 -178°; C10-C11-O12-C13 90°; C11-O12-C13-O14 78° | 16.66 |

OCC[C@@]12CCN[C@@H]1CC[C@H]2O[C@@H](O)CN1CCc2n[nH]cc2C1

| conformer | shape | ΔE (kJ/mol) |
| --- | --- | --- |
| 1 | H25-O1-C2-C3 -72°; O1-C2-C3-C4 54°; C2-C3-C4-C5 -78°; C10-C11-O12-C13 -106°; C11-O12-C13-O14 62°; hydrogen bond O1-H···N7 1.97 Å; hydrogen bond O14-H···N16 2.05 Å | 0.00 |
| 2 | H25-O1-C2-C3 56°; O1-C2-C3-C4 -180°; C2-C3-C4-C5 67°; C10-C11-O12-C13 -72°; C11-O12-C13-O14 88°; hydrogen bond O14-H···N16 2.05 Å | 17.64 |
| 3 | H25-O1-C2-C3 -64°; O1-C2-C3-C4 -58°; C2-C3-C4-C5 76°; C10-C11-O12-C13 -68°; C11-O12-C13-O14 89°; hydrogen bond O14-H···N16 2.02 Å | 24.01 |
| 4 | H25-O1-C2-C3 95°; O1-C2-C3-C4 -43°; C2-C3-C4-C5 67°; C10-C11-O12-C13 -93°; C11-O12-C13-O14 92°; hydrogen bond O1-H···N16 1.94 Å | 25.10 |
| 5 | H25-O1-C2-C3 68°; O1-C2-C3-C4 -62°; C2-C3-C4-C5 -54°; C10-C11-O12-C13 27°; C11-O12-C13-O14 77°; hydrogen bond O1-H···N7 1.94 Å | 29.87 |

OCC[C@@]12CCN[C@H]1CC[C@@H]2O[C@@H](O)CN1CCc2n[nH]cc2C1

| conformer | shape | ΔE (kJ/mol) |
| --- | --- | --- |
| 1 | H25-O1-C2-C3 64°; O1-C2-C3-C4 -74°; C2-C3-C4-C5 -51°; C10-C11-O12-C13 136°; C11-O12-C13-O14 68°; hydrogen bond O1-H···N7 1.85 Å; hydrogen bond O14-H···N16 2.06 Å | 0.00 |
| 2 | H25-O1-C2-C3 63°; O1-C2-C3-C4 -74°; C2-C3-C4-C5 -50°; C10-C11-O12-C13 160°; C11-O12-C13-O14 136°; hydrogen bond O1-H···N7 1.84 Å | 13.18 |
| 3 | H25-O1-C2-C3 -59°; O1-C2-C3-C4 172°; C2-C3-C4-C5 57°; C10-C11-O12-C13 83°; C11-O12-C13-O14 66°; hydrogen bond O14-H···N16 2.07 Å | 13.65 |
| 4 | H25-O1-C2-C3 61°; O1-C2-C3-C4 -74°; C2-C3-C4-C5 -49°; C10-C11-O12-C13 130°; C11-O12-C13-O14 63°; hydrogen bond O1-H···N7 1.84 Å | 28.63 |

Cl[C@@H]1CCCSC[C@@H]1Oc1ccncc1/N=C/c1cccnc1

| conformer | shape | ΔE (kJ/mol) |
| --- | --- | --- |
| 1 | C7-C8-O9-C10 81°; C8-O9-C10-C11 0°; C14-C15-N16-C17 138°; N16-C17-C18-C19 3° | 0.00 |
| 2 | C7-C8-O9-C10 76°; C8-O9-C10-C11 2°; C14-C15-N16-C17 -143°; N16-C17-C18-C19 -1° | 2.24 |
| 3 | C7-C8-O9-C10 126°; C8-O9-C10-C11 134°; C14-C15-N16-C17 44°; N16-C17-C18-C19 -176° | 4.38 |
| 4 | C7-C8-O9-C10 161°; C8-O9-C10-C11 113°; C14-C15-N16-C17 126°; N16-C17-C18-C19 -2° | 6.67 |
| 5 | C7-C8-O9-C10 162°; C8-O9-C10-C11 115°; C14-C15-N16-C17 126°; N16-C17-C18-C19 -180° | 10.07 |

Cl[C@@H]1CCCSC[C@H]1Oc1ccncc1/N=C\c1cccnc1

| conformer | shape | ΔE (kJ/mol) |
| --- | --- | --- |
| 1 | C7-C8-O9-C10 -159°; C8-O9-C10-C11 0°; C14-C15-N16-C17 -124°; N16-C17-C18-C19 -159° | 0.00 |
| 2 | C7-C8-O9-C10 -71°; C8-O9-C10-C11 127°; C14-C15-N16-C17 80°; N16-C17-C18-C19 30° | 3.59 |
| 3 | C7-C8-O9-C10 -78°; C8-O9-C10-C11 -9°; C14-C15-N16-C17 -114°; N16-C17-C18-C19 20° | 4.71 |
| 4 | C7-C8-O9-C10 -73°; C8-O9-C10-C11 126°; C14-C15-N16-C17 90°; N16-C17-C18-C19 11° | 9.04 |